## Bonds broken and formed (calculated, isolated molecules, 298.15 K, bond dissociation enthalpies in kcal/mol, machine-learned potential, ±0.5 kcal/mol)

C#CC1CCCC1C(C)C + O → C#CO + CC(C)C1CCCC1: ΔH 22.3 kcal/mol
  broken: C-C in C#CC1CCCC1C(C)C 122.5, O-H in O 118.6
  formed: C-O in C#CO 122.4, C-H in CC(C)C1CCCC1 96.4